Bonds broken and formed, calculated (gas phase, 298.15 K, bond dissociation enthalpies in kJ/mol, ±2 kJ/mol):

CC#CC(C)Cl + CCl -> CC#CC + CC(Cl)Cl
Broken: C-C in CC#CC(C)Cl 498.8, C-Cl in CCl 349.7
Formed: C-C in CC#CC 523.6, C-Cl in CC(Cl)Cl 333.1
ΔH = 848.5 - 856.7 = -8.2 kJ/mol

C#Cc1cccc(NCc2ccccc2)c1 + F -> C#Cc1cccc(NCF)c1 + c1ccccc1
Broken: C-C in C#Cc1cccc(NCc2ccccc2)c1 393.5, F-H in F 570.3
Formed: C-F in C#Cc1cccc(NCF)c1 456.9, C-H in c1ccccc1 471.0
ΔH = 963.8 - 927.9 = 35.9 kJ/mol